**Electron affinities of radicals (calculated, gas phase, 298.15 K, ±2 kJ/mol)**

{"radical": "c1ccc(CC2=Nc3ccccc3[N]2)cc1", "anion": "c1ccc(Cc2nc3ccccc3[n-]2)cc1", "electron_affinity_kj_per_mol": 309.4}
{"radical": "N#C[N]C(=O)C1CCCC1O", "anion": "N#C[N-]C(=O)C1CCCC1O", "electron_affinity_kj_per_mol": 403.7}
{"radical": "N#CNC(=O)[C]1CCCC1O", "anion": "N#CNC(=O)[C-]1CCCC1O", "electron_affinity_kj_per_mol": 243.2}
{"radical": "[CH2]S(=O)(=O)c1csc(C=O)n1", "anion": "[CH2-]S(=O)(=O)c1csc(C=O)n1", "electron_affinity_kj_per_mol": 265.5}
{"radical": "COc1ccc(C=C(C)[O])cc1", "anion": "COc1ccc(C=C(C)[O-])cc1", "electron_affinity_kj_per_mol": 184.1}